Computed heats of reaction (gas phase, 298.15 K, ±2 kJ/mol):

reaction: ΔH (kJ/mol)
CP(C)BCBr + N ⇌ CP(C)BCN + Br: 35
CP(C)BCBr + ClCl ⇌ CP(C)BC(Cl)Br + Cl: -108
CP(C)BCBr + Cl ⇌ CP(C)BCCl + Br: 19
CP(C)BCBr + ClCl ⇌ CP(BCBr)CCl + Cl: -112
CS(=O)(=O)BCCF + C ⇌ CCBS(C)(=O)=O + CF: 27
CS(=O)(=O)BCCF + ClCl ⇌ O=S(=O)(BCCF)CCl + Cl: -97
CS(=O)(=O)BCCF + C ⇌ CBS(C)(=O)=O + CCF: 1
CS(=O)(=O)CBC1CO1 + ClCl ⇌ CS(=O)(=O)CBC1OC1Cl + Cl: -122
CS(=O)(=O)CBC1CO1 + ClCl ⇌ O=S(=O)(CCl)CBC1CO1 + Cl: -88